**Electron affinities of radicals, computed (isolated molecules, 298.15 K, ±0.5 kcal/mol)**

| radical | anion | electron affinity (kcal/mol) |
| --- | --- | --- |
| C=CCC(C=C)[N]C=C | C=CCC(C=C)[N-]C=C | 33.4 |
| C=C[C](C)C(=O)O | C=C[C-](C)C(=O)O | 40.8 |
| S=C([N]Br)NC1CC1 | S=C([N-]Br)NC1CC1 | 70.5 |
| S=C([N]C1CC1)NBr | S=C([N-]C1CC1)NBr | 73.6 |
| C=CC(C)C([O])=O | C=CC(C)C(=O)[O-] | 80.8 |